Reaction enthalpies from bond strengths, computed (gas phase, 298.15 K, bond dissociation enthalpies in kJ/mol, ±1.9 kJ/mol):

O=C(O)CC=NCCl + hydrogen ([H][H]) → CC=NCCl + formic acid (O=CO): ΔH -20.3 kJ/mol
  broken: C-C in O=C(O)CC=NCCl 326.3, H-H in hydrogen ([H][H]) 435.4
  formed: C-H in CC=NCCl 370.4, C-H in formic acid (O=CO) 411.6